Calculated isomers (isolated molecules, 298.15 K, ±1.2 kJ/mol)

C15H22N6O3

isomer: ΔH relative to the lowest isomer listed (kJ/mol)
- O=C(NC(=O)c1nnn[nH]1)N[C@@H]1CCC[C@@H]2[C@@H]3CCC[C@H]3O[C@H]2C1: 52
- O=C(NC(=O)c1nnn[nH]1)N[C@@H]1CCC[C@@H]2[C@H]3CCC[C@@H]3O[C@@H]2C1: 33
- O=C(NC(=O)c1nnn[nH]1)N[C@@H]1CCC[C@@H]2[C@@H]3CCC[C@@H]3O[C@H]2C1: 0
- O=C(NC(=O)c1nnn[nH]1)N[C@@H]1CCC[C@@H]2[C@@H]3CCC[C@@H]3O[C@@H]2C1: 0

C14H25BN2O6Si

- CO[C@@H]1[C@H]([C@@H](C(=O)c2ccno2)[Si](C)(C)C)CONC[C@H]1B(O)O: 5
- CO[C@@H]1[C@@H]([C@H](C(=O)c2ccno2)[Si](C)(C)C)CONC[C@@H]1B(O)O: 0
- CO[C@@H]1[C@H]([C@@H](C(=O)c2ccno2)[Si](C)(C)C)CONC[C@@H]1B(O)O: 10
- CO[C@@H]1[C@@H]([C@H](C(=O)c2ccno2)[Si](C)(C)C)CONC[C@H]1B(O)O: 10

C8H11F3O2

- CC(=O)O[C@@H]1CC[C@H](C(F)(F)F)C1: 0
- CC(=O)O[C@@H]1CC[C@@H](C(F)(F)F)C1: 0

C7H14FN

- CC(C)(C)C/N=C/CF: 0
- CC(C)(C)C/N=C\CF: 12

C16H25FNO2PS

- CCOc1ccnc([C@@H](F)C[C@@H](O)[C@H]2CC[C@H](P(C)C)S2)c1: 9
- CCOc1ccnc([C@@H](F)C[C@H](O)[C@H]2CC[C@@H](P(C)C)S2)c1: 0
- CCOc1ccnc([C@@H](F)C[C@@H](O)[C@H]2CC[C@@H](P(C)C)S2)c1: 6
- CCOc1ccnc([C@@H](F)C[C@@H](O)[C@@H]2CC[C@@H](P(C)C)S2)c1: 8

C11H14N8O3Si

- CONC#Cc1nnc([Si](C)(C)C)c(/C(O)=N/c2nnon2)n1: 0
- CONC#Cc1nnc([Si](C)(C)C)c(/C(O)=N\c2nnon2)n1: 16

C6H8O3S

- C=C/C=C\C(=O)S(C)(=O)=O: 8
- C=C/C=C/C(=O)S(C)(=O)=O: 0

C7H9N3O4S2

- CC/C=C\CS(=O)(=O)c1nc([N+](=O)[O-])ns1: 3
- CC/C=C/CS(=O)(=O)c1nc([N+](=O)[O-])ns1: 0